Electron affinities of radicals, calculated (gas phase, 298.15 K, ±1.9 kJ/mol):

{"radical": "Cc1cc([S])oc1O", "anion": "Cc1cc([S-])oc1O", "electron_affinity_kj_per_mol": 185.2}
{"radical": "Cc1cc(S)oc1[O]", "anion": "Cc1cc(S)oc1[O-]", "electron_affinity_kj_per_mol": 178.9}
{"radical": "CCC=N[CH]C(C)=O", "anion": "CCC=N[CH-]C(C)=O", "electron_affinity_kj_per_mol": 171.8}
{"radical": "[CH2]C(=O)CN=CCC", "anion": "[CH2-]C(=O)CN=CCC", "electron_affinity_kj_per_mol": 189.2}
{"radical": "CN(C)N1C=C[N]C=C1", "anion": "CN(C)N1C=C[N-]C=C1", "electron_affinity_kj_per_mol": 85.8}